**Vibrations of CCC(C)(C)[C@@]1(S(=O)(=O)[C@@H](N)NO)N[C@H]1F, C8H18FN3O3S (computed, gas phase, harmonic)**

Vibrational wavenumbers, cm⁻¹: 46, 54, 59, 109, 124, 136, 177, 196, 201, 235, 237, 250, 254, 270, 276, 301, 309, 321, 327, 352, 356, 380, 389, 408, 445, 479, 512, 536, 568, 580, 609, 645, 759, 783, 831, 848, 885, 902, 938, 939, 963, 1014, 1031, 1034, 1038, 1053, 1060, 1078, 1095, 1115, 1141, 1171, 1203, 1225, 1236, 1240, 1257, 1272, 1302, 1328, 1359, 1369, 1380, 1382, 1397, 1418, 1421, 1425, 1444, 1481, 1489, 1501, 1506, 1510, 1511, 1519, 1532, 1649, 3030, 3037, 3044, 3054, 3072, 3106, 3108, 3115, 3120, 3130, 3132, 3166, 3216, 3437, 3484, 3496, 3589, 3832
Zero-point energy: 743.7 kJ/mol
Entropy at 298.15 K (vibrations below 60 cm^-1 counted as 60): 554.1 J/(mol K)
Rotational constants (GHz): 0.785, 0.359, 0.334